Computed forces (±0.9 kJ/mol/Å), one bond to hydrogen stretched or pressed. Atoms in the order of the SMILES, hydrogens last

molecule,bond,relaxed length (Å),length (Å),"force on H, away from its neighbour (kJ/mol/Å)",energy above the relaxed shape (kJ/mol)
CN(C)[C@@H]1C(=O)NC(=O)[C@@H]1CO,C4–H19,1.087,1.196,-255.9,15.4